**Reaction enthalpies from bond strengths (computed, isolated molecules, 298.15 K, bond dissociation enthalpies in kJ/mol, ±2 kJ/mol)**

NC1=CC1CCl + chlorine (ClCl) -> hydrogen chloride (Cl) + NC1=CC1(Cl)CCl
Broken: H-C in NC1=CC1CCl 390.3, Cl-Cl in chlorine (ClCl) 242.0
Formed: H-Cl in hydrogen chloride (Cl) 431.1, C-Cl in NC1=CC1(Cl)CCl 343.8
ΔH = 632.3 - 774.9 = -142.6 kJ/mol

CCOC1CCSC(O)C1 + water (O) -> CCOO + OC1CCCCS1
Broken: O-C in CCOC1CCSC(O)C1 363.8, O-H in water (O) 496.4
Formed: O-O in CCOO 184.5, C-H in OC1CCCCS1 417.1
ΔH = 860.2 - 601.6 = 258.6 kJ/mol

CSC1CN(OC(C)=O)CCO1 + hydrogen sulfide (S) -> CC(=O)ON1CCOC(S)C1 + methanethiol (CS)
Broken: C-S in CSC1CN(OC(C)=O)CCO1 298.1, S-H in hydrogen sulfide (S) 380.5
Formed: C-S in CC(=O)ON1CCOC(S)C1 304.0, S-H in methanethiol (CS) 360.3
ΔH = 678.6 - 664.3 = 14.3 kJ/mol